Dissociation curves (computed, gas phase, molecules kept rigid in the shapes that they have in contact, zero with the same shapes far apart, machine-learned potential, ±0.1 kcal/mol)

**C=CC#CC and Fc1ccccc1, C···C**

| distance (Å) | interaction energy (kcal/mol) |
| --- | --- |
| 2.97 | -1.5 |
| 3.17 | -3.0 |
| 3.37 | -3.3 |
| 3.57 | -3.1 |
| 3.77 | -2.7 |
| 4.07 | -2.1 |
| 4.37 | -1.5 |
| 4.87 | -0.9 |
| 5.37 | -0.6 |
| 6.37 | -0.2 |
| 7.37 | -0.1 |
| 9.37 | 0.0 |

**FCF and c1ccncc1, C···N**

| distance (Å) | interaction energy (kcal/mol) |
| --- | --- |
| 2.72 | -1.7 |
| 2.92 | -3.7 |
| 3.12 | -4.1 |
| 3.32 | -3.9 |
| 3.52 | -3.4 |
| 3.82 | -2.7 |
| 4.12 | -2.1 |
| 4.62 | -1.3 |
| 5.12 | -0.9 |
| 6.12 | -0.5 |
| 7.12 | -0.3 |
| 9.12 | -0.1 |

**C#C and Oc1ccccc1, C···H**

| distance (Å) | interaction energy (kcal/mol) |
| --- | --- |
| 1.99 | -1.9 |
| 2.19 | -3.5 |
| 2.39 | -3.9 |
| 2.59 | -3.7 |
| 2.79 | -3.2 |
| 3.09 | -2.5 |
| 3.39 | -1.9 |
| 3.89 | -1.1 |
| 4.39 | -0.7 |
| 5.39 | -0.3 |
| 6.39 | -0.1 |
| 8.39 | 0.0 |

**CBr and CC(C)(C)C, Br···H**

| distance (Å) | interaction energy (kcal/mol) |
| --- | --- |
| 2.73 | -1.3 |
| 2.93 | -2.0 |
| 3.13 | -2.1 |
| 3.33 | -2.0 |
| 3.53 | -1.8 |
| 3.83 | -1.4 |
| 4.13 | -1.1 |
| 4.63 | -0.7 |
| 5.13 | -0.4 |
| 6.13 | -0.2 |
| 7.13 | -0.1 |
| 9.13 | 0.0 |

**C/N=C/N(C)C and C, C···C**

| distance (Å) | interaction energy (kcal/mol) |
| --- | --- |
| 3.21 | -0.5 |
| 3.41 | -1.4 |
| 3.61 | -1.6 |
| 3.81 | -1.5 |
| 4.01 | -1.3 |
| 4.31 | -0.9 |
| 4.61 | -0.7 |
| 5.11 | -0.4 |
| 5.61 | -0.2 |
| 6.61 | -0.1 |
| 7.61 | 0.0 |
| 9.61 | 0.0 |

**O=C(O)[C@@H]1CO1 and Nc1ccccc1, H···N**

| distance (Å) | interaction energy (kcal/mol) |
| --- | --- |
| 1.40 | -4.3 |
| 1.60 | -10.8 |
| 1.80 | -12.2 |
| 2.00 | -11.4 |
| 2.20 | -9.9 |
| 2.50 | -7.5 |
| 2.80 | -5.5 |
| 3.30 | -3.2 |
| 3.80 | -1.9 |
| 4.80 | -0.8 |
| 5.80 | -0.4 |
| 7.80 | -0.1 |